## Vibrations (calculated, isolated molecules, harmonic)

### CS(=O)(=O)[C@H]1CC[C@H]1[C@H]1CO1, C7H12O3S

Vibrational wavenumbers, cm⁻¹: 68, 106, 118, 139, 203, 218, 235, 253, 307, 331, 375, 399, 500, 525, 552, 656, 723, 748, 780, 849, 889, 928, 943, 961, 971, 984, 995, 1039, 1060, 1095, 1116, 1130, 1161, 1166, 1192, 1222, 1240, 1252, 1275, 1276, 1296, 1317, 1360, 1364, 1375, 1442, 1463, 1471, 1481, 1502, 1535, 3064, 3077, 3083, 3091, 3091, 3118, 3142, 3152, 3158, 3167, 3185, 3213
Zero-point energy: 497 kJ/mol
Entropy at 298.15 K (vibrations below 60 cm^-1 counted as 60): 427.7 J/(mol K)
Rotational constants (GHz): 1.686, 0.775, 0.672

### CS(=O)(=O)[C@H]1CC[C@@H]1[C@H]1CO1, C7H12O3S

Vibrational wavenumbers, cm⁻¹: 44, 81, 115, 134, 161, 194, 213, 252, 281, 325, 384, 440, 508, 514, 568, 617, 718, 764, 811, 831, 891, 923, 942, 963, 968, 978, 987, 1028, 1083, 1099, 1121, 1140, 1170, 1176, 1181, 1207, 1230, 1264, 1271, 1276, 1290, 1314, 1351, 1363, 1386, 1448, 1462, 1463, 1486, 1507, 1544, 3060, 3074, 3077, 3078, 3100, 3119, 3126, 3135, 3148, 3167, 3172, 3220
Zero-point energy: 496 kJ/mol
Entropy at 298.15 K (vibrations below 60 cm^-1 counted as 60): 435.4 J/(mol K)
Rotational constants (GHz): 1.544, 0.787, 0.632

### CS(=O)(=O)[C@H]1CC[C@H]1CC(=O)O, C7H12O4S

Vibrational wavenumbers, cm⁻¹: 61, 84, 100, 126, 160, 170, 210, 227, 267, 285, 325, 349, 408, 457, 507, 521, 556, 626, 640, 663, 739, 778, 847, 879, 898, 931, 951, 975, 980, 989, 1011, 1061, 1092, 1151, 1175, 1184, 1207, 1226, 1249, 1259, 1274, 1287, 1310, 1321, 1354, 1362, 1382, 1447, 1457, 1461, 1474, 1491, 1508, 1803, 3047, 3060, 3071, 3081, 3087, 3105, 3122, 3130, 3157, 3165, 3181, 3773
Zero-point energy: 510 kJ/mol
Entropy at 298.15 K (vibrations below 60 cm^-1 counted as 60): 454.6 J/(mol K)
Rotational constants (GHz): 1.093, 0.778, 0.561